Reaction thermochemistry (calculated, gas phase, 298.15 K, machine-learned potential, ±2 kJ/mol):

{"reaction": "CCCOCCC + ClCl (chlorine) → CCCOCCCCl + Cl (hydrogen chloride)", "reaction_enthalpy_kj_per_mol": -123, "gibbs_energy_of_reaction_kj_per_mol": -120}
{"reaction": "CCCOCCC + C (methane) → CCC (propane) + CCCOC", "reaction_enthalpy_kj_per_mol": 24, "gibbs_energy_of_reaction_kj_per_mol": 18}
{"reaction": "CCCOCCC + ClCl (chlorine) → CCCOCC(C)Cl + Cl (hydrogen chloride)", "reaction_enthalpy_kj_per_mol": -131, "gibbs_energy_of_reaction_kj_per_mol": -128}
{"reaction": "CCCOCCCO + ClCl (chlorine) → CCCOCCC(O)Cl + Cl (hydrogen chloride)", "reaction_enthalpy_kj_per_mol": -149, "gibbs_energy_of_reaction_kj_per_mol": -145}
{"reaction": "CCCOCCCO → C=CCOCCC + O (water)", "reaction_enthalpy_kj_per_mol": 49, "gibbs_energy_of_reaction_kj_per_mol": 1}
{"reaction": "CCCOCCCO + C (methane) → CCCO (1-propanol) + CCCOC", "reaction_enthalpy_kj_per_mol": 33, "gibbs_energy_of_reaction_kj_per_mol": 21}
{"reaction": "CCCOCCCO → CCCOCCC=O + [H][H] (hydrogen)", "reaction_enthalpy_kj_per_mol": 79, "gibbs_energy_of_reaction_kj_per_mol": 40}
{"reaction": "CCCOCCCO + ClCl (chlorine) → CCC(Cl)OCCCO + Cl (hydrogen chloride)", "reaction_enthalpy_kj_per_mol": -140, "gibbs_energy_of_reaction_kj_per_mol": -139}
{"reaction": "CCCOCCO → C=COCCC + O (water)", "reaction_enthalpy_kj_per_mol": 24, "gibbs_energy_of_reaction_kj_per_mol": -21}
{"reaction": "CCCOCCO → CCCOCC=O + [H][H] (hydrogen)", "reaction_enthalpy_kj_per_mol": 85, "gibbs_energy_of_reaction_kj_per_mol": 46}
{"reaction": "CCCOCCO + ClCl (chlorine) → CCCOCC(O)Cl + Cl (hydrogen chloride)", "reaction_enthalpy_kj_per_mol": -138, "gibbs_energy_of_reaction_kj_per_mol": -135}
{"reaction": "CCCOCCO + ClCl (chlorine) → CCCOC(Cl)CO + Cl (hydrogen chloride)", "reaction_enthalpy_kj_per_mol": -144, "gibbs_energy_of_reaction_kj_per_mol": -141}
{"reaction": "CCCOCCO + C (methane) → CCCOC + CCO (ethanol)", "reaction_enthalpy_kj_per_mol": 28, "gibbs_energy_of_reaction_kj_per_mol": 19}
{"reaction": "CCCOCCl + C (methane) → CC (ethane) + CCOCCl", "reaction_enthalpy_kj_per_mol": 11, "gibbs_energy_of_reaction_kj_per_mol": 7}
{"reaction": "CCCOCCl + O (water) → CCCOCO + Cl (hydrogen chloride)", "reaction_enthalpy_kj_per_mol": 7, "gibbs_energy_of_reaction_kj_per_mol": 9}
{"reaction": "CCCOCCl + ClCl (chlorine) → CCC(Cl)OCCl + Cl (hydrogen chloride)", "reaction_enthalpy_kj_per_mol": -141, "gibbs_energy_of_reaction_kj_per_mol": -137}
{"reaction": "CCCOCCl + C (methane) → CCC (propane) + COCCl", "reaction_enthalpy_kj_per_mol": 24, "gibbs_energy_of_reaction_kj_per_mol": 18}
{"reaction": "CCCOCCl + ClCl (chlorine) → CCCOC(Cl)Cl + Cl (hydrogen chloride)", "reaction_enthalpy_kj_per_mol": -120, "gibbs_energy_of_reaction_kj_per_mol": -116}
{"reaction": "CCCOCF + C (methane) → CC (ethane) + CCOCF", "reaction_enthalpy_kj_per_mol": 11, "gibbs_energy_of_reaction_kj_per_mol": 7}
{"reaction": "CCCOCF + ClCl (chlorine) → CCCOC(F)Cl + Cl (hydrogen chloride)", "reaction_enthalpy_kj_per_mol": -134, "gibbs_energy_of_reaction_kj_per_mol": -131}
{"reaction": "CCCOCF + ClCl (chlorine) → FCOCCCCl + Cl (hydrogen chloride)", "reaction_enthalpy_kj_per_mol": -123, "gibbs_energy_of_reaction_kj_per_mol": -120}
{"reaction": "CCCOCN + ClCl (chlorine) → NCOCCCCl + Cl (hydrogen chloride)", "reaction_enthalpy_kj_per_mol": -122, "gibbs_energy_of_reaction_kj_per_mol": -118}
{"reaction": "CCCOCN + ClCl (chlorine) → CCCOC(N)Cl + Cl (hydrogen chloride)", "reaction_enthalpy_kj_per_mol": -147, "gibbs_energy_of_reaction_kj_per_mol": -144}
{"reaction": "CCCOCN + C (methane) → CC (ethane) + CCOCN", "reaction_enthalpy_kj_per_mol": 11, "gibbs_energy_of_reaction_kj_per_mol": 8}
{"reaction": "CCCOCN + C (methane) → CCC (propane) + COCN", "reaction_enthalpy_kj_per_mol": 23, "gibbs_energy_of_reaction_kj_per_mol": 18}
{"reaction": "CCCOCOC(C)=O + ClCl (chlorine) → CC(=O)OCOCC(C)Cl + Cl (hydrogen chloride)", "reaction_enthalpy_kj_per_mol": -129, "gibbs_energy_of_reaction_kj_per_mol": -122}
{"reaction": "CCCOCOC(C)=O + ClCl (chlorine) → CCCOC(Cl)OC(C)=O + Cl (hydrogen chloride)", "reaction_enthalpy_kj_per_mol": -131, "gibbs_energy_of_reaction_kj_per_mol": -127}
{"reaction": "CCCOCOC(C)=O + C (methane) → CCC (propane) + COCOC(C)=O", "reaction_enthalpy_kj_per_mol": 24, "gibbs_energy_of_reaction_kj_per_mol": 16}
{"reaction": "CCCOCOC(C)=O + O (water) → CC(=O)O (acetic acid) + CCCOCO", "reaction_enthalpy_kj_per_mol": 3, "gibbs_energy_of_reaction_kj_per_mol": -3}
{"reaction": "CCCOCS + C (methane) → CCC (propane) + COCS", "reaction_enthalpy_kj_per_mol": 23, "gibbs_energy_of_reaction_kj_per_mol": 18}
{"reaction": "CCCOCS + ClCl (chlorine) → CC(Cl)COCS + Cl (hydrogen chloride)", "reaction_enthalpy_kj_per_mol": -130, "gibbs_energy_of_reaction_kj_per_mol": -126}
{"reaction": "CCCOCS + ClCl (chlorine) → CCC(Cl)OCS + Cl (hydrogen chloride)", "reaction_enthalpy_kj_per_mol": -146, "gibbs_energy_of_reaction_kj_per_mol": -141}